**Bond lengths and angles of NN[C@H]1OCc2csc(N)c2[C@@H]1F (computed, gas phase, atoms numbered as in the SMILES, hydrogens last)**

bond: length (Å)
- N1-N2: 1.423
- N2-C3: 1.422
- C3-O4: 1.427
- O4-C5: 1.420
- C5-C6: 1.499
- C6:C7: 1.360
- C7:S8: 1.726
- S8:C9: 1.724
- C9-N10: 1.389
- C9:C11: 1.369
- C11-C12: 1.489
- C12-F13: 1.399
- C12-C3: 1.523
- C11:C6: 1.426

angle: value (degrees)
- N1-N2-C3: 114.3
- N2-C3-O4: 110.2
- N2-C3-C12: 110.5
- O4-C3-C12: 109.4
- C3-O4-C5: 112.1
- O4-C5-C6: 110.1
- C5-C6-C7: 128.1
- C5-C6-C11: 118.9
- C7-C6-C11: 113.0
- C6-C7-S8: 111.1
- C7-S8-C9: 92.2
- S8-C9-N10: 122.1
- S8-C9-C11: 111.0
- N10-C9-C11: 126.9